## Calculated isomers (isolated molecules, 298.15 K)

### C10H12ClNO (±0.6 kcal/mol)

| isomer | ΔH relative to the lowest isomer listed (kcal/mol) |
| --- | --- |
| NC[C@H](C=O)Cc1ccc(Cl)cc1 | 26.2 |
| NC(=O)C[C@H](Cl)Cc1ccccc1 | 0.0 |

### C10H20BrN3O3S (±0.3 kcal/mol)

| isomer | ΔH relative to the lowest isomer listed (kcal/mol) |
| --- | --- |
| CC(=O)N[C@H]1N[C@H](C(C)C)[C@H](S(N)(=O)=O)C[C@H]1Br | 0.8 |
| CC(=O)N[C@H]1N[C@H](C(C)C)[C@@H](S(N)(=O)=O)C[C@@H]1Br | 0.2 |
| CC(=O)N[C@H]1N[C@@H](C(C)C)[C@H](S(N)(=O)=O)C[C@@H]1Br | 0.0 |
| CC(=O)N[C@H]1N[C@@H](C(C)C)[C@H](S(N)(=O)=O)C[C@H]1Br | 0.0 |

### C10H12ClP (±0.2 kcal/mol)

| isomer | ΔH relative to the lowest isomer listed (kcal/mol) |
| --- | --- |
| CP(C)c1cccc(/C=C\Cl)c1 | 0.6 |
| CP(C)c1cccc(/C=C/Cl)c1 | 0.0 |

### C9H4F3N7O (±0.3 kcal/mol)

| isomer | ΔH relative to the lowest isomer listed (kcal/mol) |
| --- | --- |
| O/N=C\c1nnn(C#Cc2cnc(C(F)(F)F)cn2)n1 | 1.1 |
| O/N=C/c1nnn(C#Cc2cnc(C(F)(F)F)cn2)n1 | 0.0 |

### C11H12N6O4S (±0.3 kcal/mol)

| isomer | ΔH relative to the lowest isomer listed (kcal/mol) |
| --- | --- |
| C#C[C@H]1O[C@@](C=C)(NC(=O)c2nnns2)[C@H](NO)[C@H]1C(N)=O | 4.3 |
| C#C[C@H]1O[C@](C=C)(NC(=O)c2nnns2)[C@H](NO)[C@@H]1C(N)=O | 2.3 |
| C#C[C@H]1O[C@@](C=C)(NC(=O)c2nnns2)[C@H](NO)[C@@H]1C(N)=O | 1.9 |
| C#C[C@H]1O[C@](C=C)(NC(=O)c2nnns2)[C@@H](NO)[C@@H]1C(N)=O | 0.0 |

### C9H10N2O2 (±0.6 kcal/mol)

| isomer | ΔH relative to the lowest isomer listed (kcal/mol) |
| --- | --- |
| C=C/C=C(\NC(C)=O)C(=O)CC#N | 29.7 |
| N[C@H]1NC(=O)[C@H]1Oc1ccccc1 | 26.5 |
| C=C/C=C(\CC#N)C(=O)NC(C)=O | 22.0 |
| NCC(=O)CC(=O)c1ccncc1 | 21.0 |
| NC(=O)CCC(=O)c1ccncc1 | 0.0 |